## Computed binding of pairs of molecules (isolated molecules, best geometry found, against the relaxed molecules far apart, machine-learned potential, ±0.1 kcal/mol)

pair: energy gained on contact (kcal/mol); closest contact
- CC1CC1 with c1ccsc1: 2.9; H···H 2.83 Å
- CSC with NN: 4.9; H···H 2.50 Å
- N#CCC[P@@H]O with OC=O: 9.6; N···H 1.94 Å